Calculated positions (Å) and forces (kJ/mol/Å, ±0.9), distorted molecules. Atoms in the order of the SMILES, hydrogens last

## C=NCCOC

Energy above the relaxed shape: 399.3 kJ/mol

atom x y z Fx Fy Fz
C1 0.056 2.228 -1.237 36.4 19.0 -700.6
N2 0.172 1.949 -0.093 -43.8 24.0 842.9
C3 1.091 0.989 0.530 -305.0 -425.2 -1054.3
C4 0.356 -0.422 0.764 -117.5 920.2 637.1
O5 -0.305 -0.976 -0.103 -511.4 -363.3 -950.4
C6 -1.223 -2.031 0.257 69.7 147.1 -389.3
H7 -0.587 2.900 -1.853 -32.8 7.1 168.9
H8 0.656 1.712 -1.986 82.0 -49.0 -34.4
H9 1.830 1.233 1.137 243.6 154.1 302.8
H10 1.635 0.614 -0.599 -8.6 72.7 266.3
H11 -0.435 -0.017 1.451 83.5 -53.5 141.8
H12 1.012 -1.017 1.131 451.0 -348.3 335.4
H13 -0.606 -2.742 0.627 117.0 -252.5 169.8
H14 -1.998 -1.697 0.841 -142.9 85.6 185.2
H15 -1.702 -2.430 -0.685 78.7 61.9 78.6

## CNC(=O)CC(C)(C)C

Energy above the relaxed shape: 27.2 kJ/mol

atom x y z Fx Fy Fz
C1 1.984 2.092 -2.032 -86.2 -77.2 90.1
N2 1.594 0.810 -1.412 -25.4 130.7 201.4
C3 1.206 0.802 -0.067 3.0 58.9 -90.6
O4 1.164 1.853 0.588 11.8 -144.4 -72.1
C5 0.775 -0.583 0.460 -54.4 246.7 39.3
C6 -0.751 -0.670 0.655 20.7 -165.3 39.5
C7 -1.471 -0.387 -0.643 -146.3 46.1 34.4
C8 -1.021 -2.169 1.074 -56.3 145.3 -45.6
C9 -1.240 0.223 1.771 36.1 -22.0 95.7
H10 2.346 1.861 -3.011 23.5 11.7 -55.1
H11 2.758 2.538 -1.410 -7.7 15.4 -19.4
H12 1.099 2.753 -2.074 55.6 -17.4 -4.5
H13 1.584 -0.044 -1.904 6.1 -53.0 -52.4
H14 1.097 -1.332 -0.200 46.8 -109.1 -87.8
H15 1.256 -0.685 1.412 29.7 -26.8 53.5
H16 -1.160 -1.024 -1.442 39.5 -48.4 -53.2
H17 -1.356 0.651 -0.967 7.8 -5.5 7.7
H18 -2.571 -0.564 -0.524 78.0 15.9 0.5
H19 -0.501 -2.433 1.976 32.9 -2.8 39.2
H20 -0.713 -2.820 0.274 1.1 -39.0 -26.1
H21 -2.094 -2.268 1.261 11.0 -20.3 -10.2
H22 -1.072 1.257 1.534 16.8 49.8 -0.1
H23 -0.695 -0.016 2.723 -46.2 26.6 -76.7
H24 -2.308 0.096 1.955 1.9 -15.9 -7.7